# Conformers, computed (isolated molecules, atoms numbered as in the SMILES, hydrogens last, ±0.4 kJ/mol)

## CSC(=N)CC1CC1

conformer: shape | energy above the lowest (kJ/mol)
1: C1-S2-C3-N4 -2°; S2-C3-C5-C6 169°; C3-C5-C6-C7 152° | 0.00
2: C1-S2-C3-N4 1°; S2-C3-C5-C6 97°; C3-C5-C6-C7 -154° | 4.05
3: C1-S2-C3-N4 2°; S2-C3-C5-C6 77°; C3-C5-C6-C7 151° | 4.13
4: C1-S2-C3-N4 -1°; S2-C3-C5-C6 -98°; C3-C5-C6-C7 38° | 6.18

## O=[N+]([O-])c1ccc([SiH2]CBr)cc1

1: O1-N2-C4-C5 179°; C6-C7-Si8-C9 -89°; C7-Si8-C9-Br10 63° | 0.00
2: O1-N2-C4-C5 180°; C6-C7-Si8-C9 -90°; C7-Si8-C9-Br10 -180° | 1.75

## N[C@H]1CCC[C@H]1CCO

1: H10-N1-C2-C3 57°; C5-C6-C7-C8 174°; C6-C7-C8-O9 -78°; C7-C8-O9-H24 16°; hydrogen bond O9-H···N1 1.93 Å | 0.00
2: H10-N1-C2-C3 -50°; C5-C6-C7-C8 63°; C6-C7-C8-O9 81°; C7-C8-O9-H24 -64°; hydrogen bond O9-H···N1 1.87 Å | 4.92
3: H10-N1-C2-C3 63°; C5-C6-C7-C8 61°; C6-C7-C8-O9 80°; C7-C8-O9-H24 -23°; hydrogen bond O9-H···N1 1.85 Å | 5.79
4: H10-N1-C2-C3 178°; C5-C6-C7-C8 -65°; C6-C7-C8-O9 -62°; C7-C8-O9-H24 180° | 9.02
5: H10-N1-C2-C3 170°; C5-C6-C7-C8 180°; C6-C7-C8-O9 -76°; C7-C8-O9-H24 -86° | 9.71

## N[C@H]1CCC[C@@H]1CCO

1: H10-N1-C2-C3 -55°; C5-C6-C7-C8 173°; C6-C7-C8-O9 76°; C7-C8-O9-H24 -63°; hydrogen bond O9-H···N1 1.87 Å | 0.00
2: H10-N1-C2-C3 69°; C5-C6-C7-C8 -170°; C6-C7-C8-O9 -50°; C7-C8-O9-H24 77°; hydrogen bond O9-H···N1 2.03 Å | 3.30
3: H10-N1-C2-C3 19°; C5-C6-C7-C8 -173°; C6-C7-C8-O9 -48°; C7-C8-O9-H24 72°; hydrogen bond O9-H···N1 2.06 Å | 10.18
4: H10-N1-C2-C3 -52°; C5-C6-C7-C8 64°; C6-C7-C8-O9 59°; C7-C8-O9-H24 62° | 16.72
5: H10-N1-C2-C3 -50°; C5-C6-C7-C8 65°; C6-C7-C8-O9 -180°; C7-C8-O9-H24 -56° | 17.93

## CSc1cccc2ccc(NC(C)=O)cc12

1: C1-S2-C3-C4 -113°; C9-C10-N11-C12 159°; C10-N11-C12-C13 -174° | 0.00
2: C1-S2-C3-C4 104°; C9-C10-N11-C12 4°; C10-N11-C12-C13 175° | 0.92
3: C1-S2-C3-C4 0°; C9-C10-N11-C12 -139°; C10-N11-C12-C13 -1° | 6.86
4: C1-S2-C3-C4 -104°; C9-C10-N11-C12 -142°; C10-N11-C12-C13 2° | 9.14

## CN(CSCS(N)(=O)=O)c1cnc(F)nn1

1: C1-N2-C3-S4 -74°; N2-C3-S4-C5 -59°; C3-S4-C5-S6 -83°; S4-C5-S6-N7 -60°; C5-S6-N7-H24 102° | 0.00
2: C1-N2-C3-S4 -80°; N2-C3-S4-C5 -163°; C3-S4-C5-S6 59°; S4-C5-S6-N7 39°; C5-S6-N7-H24 -66°; hydrogen bond N7-H···N16 2.09 Å | 0.67
3: C1-N2-C3-S4 -111°; N2-C3-S4-C5 53°; C3-S4-C5-S6 80°; S4-C5-S6-N7 62°; C5-S6-N7-H24 -104° | 0.94
4: C1-N2-C3-S4 -78°; N2-C3-S4-C5 -115°; C3-S4-C5-S6 -80°; S4-C5-S6-N7 -62°; C5-S6-N7-H24 105° | 1.30
5: C1-N2-C3-S4 -81°; N2-C3-S4-C5 -159°; C3-S4-C5-S6 62°; S4-C5-S6-N7 47°; C5-S6-N7-H24 137°; hydrogen bond N7-H···N16 2.19 Å | 2.53